Calculated deprotonation enthalpies of COCC1C=CC(S(C)(=O)=O)C=C1 (gas phase, 298.15 K, machine-learned potential, ±0.6 kcal/mol)

ion formed	atom	deprotonation enthalpy (kcal/mol)
COCC1C=C[C-](S(C)(=O)=O)C=C1	C	346.4
[CH2-]S(=O)(=O)C1C=CC(COC)C=C1	C	365.0